**Geometry and vibrations of N#CCCSSCC(N)=O, C5H8N2OS2, calculated (gas phase, Å, at the energy minimum)**

Frequencies (harmonic, cm-1): 32, 66, 90, 106, 133, 151, 178, 236, 269, 340, 379, 408, 422, 516, 530, 568, 597, 663, 680, 792, 801, 867, 912, 922, 974, 1046, 1094, 1178, 1186, 1235, 1246, 1317, 1360, 1389, 1458, 1467, 1476, 1646, 1771, 2297, 3060, 3062, 3071, 3108, 3126, 3137, 3569, 3709
Zero-point energy: 351 kJ/mol
Entropy at 298.15 K (vibrations below 60 cm^-1 counted as 60): 449.3 J/(mol K)
Rotational constants (GHz): 1.314, 0.809, 0.606

18
C5H8N2OS2
N -2.4292 -0.1911 0.1903
C -1.7761 -0.3705 -0.7466
C -0.8940 -0.5874 -1.8911
C -0.1289 0.6743 -2.2762
S 0.8203 1.4281 -0.9249
S 2.0411 -0.0714 -0.3010
C 1.1567 -0.7858 1.1182
C 0.9803 0.2187 2.2453
N -0.2984 0.5991 2.4704
O 1.9267 0.6143 2.8957
H -0.1875 -1.3750 -1.6258
H -1.4861 -0.9429 -2.7344
H 0.5400 0.4458 -3.1028
H -0.8131 1.4627 -2.5916
H 0.2160 -1.2320 0.8045
H 1.8278 -1.5674 1.4737
H -1.0446 0.3664 1.8375
H -0.4510 1.3141 3.1588